**Calculated conformers (isolated molecules, atoms numbered as in the SMILES, hydrogens last, machine-learned potential, ±0.4 kJ/mol)**

CO/C(CC(C)=O)=N/CCCl:

conformer: shape | relative energy (kJ/mol)
- 1: C1-O2-C3-C4 -178°; O2-C3-C4-C5 100°; C3-C4-C5-C6 -58°; C3-N8-C9-C10 -113°; N8-C9-C10-Cl11 68° | 0.00
- 2: C1-O2-C3-C4 178°; O2-C3-C4-C5 -98°; C3-C4-C5-C6 167°; C3-N8-C9-C10 112°; N8-C9-C10-Cl11 -69° | 0.33
- 3: C1-O2-C3-C4 177°; O2-C3-C4-C5 -102°; C3-C4-C5-C6 171°; C3-N8-C9-C10 -117°; N8-C9-C10-Cl11 -177° | 1.15
- 4: C1-O2-C3-C4 -177°; O2-C3-C4-C5 105°; C3-C4-C5-C6 177°; C3-N8-C9-C10 116°; N8-C9-C10-Cl11 178° | 1.31
- 5: C1-O2-C3-C4 -176°; O2-C3-C4-C5 92°; C3-C4-C5-C6 -169°; C3-N8-C9-C10 172°; N8-C9-C10-Cl11 179° | 4.10

CO/C(CC(C)=O)=N\CCCl:

- 1: C1-O2-C3-C4 5°; O2-C3-C4-C5 83°; C3-C4-C5-C6 76°; C3-N8-C9-C10 -151°; N8-C9-C10-Cl11 67° | 0.00
- 2: C1-O2-C3-C4 -13°; O2-C3-C4-C5 -76°; C3-C4-C5-C6 -61°; C3-N8-C9-C10 179°; N8-C9-C10-Cl11 -180° | 2.23
- 3: C1-O2-C3-C4 -20°; O2-C3-C4-C5 -77°; C3-C4-C5-C6 -78°; C3-N8-C9-C10 -115°; N8-C9-C10-Cl11 68° | 2.66
- 4: C1-O2-C3-C4 5°; O2-C3-C4-C5 86°; C3-C4-C5-C6 81°; C3-N8-C9-C10 86°; N8-C9-C10-Cl11 176° | 3.66

CN(C)C(F)(F)c1ccccc1:

- 1: C1-N2-C4-F5 69°; N2-C4-C7-C8 -59° | 0.00
- 2: C1-N2-C4-F5 -173°; N2-C4-C7-C8 -88° | 9.51

COc1c(NCF)nnnc1C(F)F:

- 1: C1-O2-C3-C4 159°; C3-C4-N5-C6 168°; C4-N5-C6-F7 -81°; N10-C11-C12-F13 -112° | 0.00
- 2: C1-O2-C3-C4 87°; C3-C4-N5-C6 167°; C4-N5-C6-F7 -78°; N10-C11-C12-F13 -121° | 5.01
- 3: C1-O2-C3-C4 -89°; C3-C4-N5-C6 165°; C4-N5-C6-F7 -84°; N10-C11-C12-F13 -122° | 5.39
- 4: C1-O2-C3-C4 86°; C3-C4-N5-C6 167°; C4-N5-C6-F7 -78°; N10-C11-C12-F13 10° | 13.56
- 5: C1-O2-C3-C4 -78°; C3-C4-N5-C6 -41°; C4-N5-C6-F7 -64°; N10-C11-C12-F13 -121° | 14.10

C=C(C)[C@]1(N(C)C)CC[C@](OC)(S(N)(=O)=O)O1:

- 1: C1-C2-C4-N5 -122°; C2-C4-N5-C6 -175°; C9-C10-O11-C12 172°; C9-C10-S13-N14 -49°; C10-S13-N14-H36 -95° | 0.00
- 2: C1-C2-C4-N5 -131°; C2-C4-N5-C6 59°; C9-C10-O11-C12 165°; C9-C10-S13-N14 65°; C10-S13-N14-H36 57° | 4.47
- 3: C1-C2-C4-N5 -120°; C2-C4-N5-C6 -173°; C9-C10-O11-C12 176°; C9-C10-S13-N14 -159°; C10-S13-N14-H36 104° | 5.08
- 4: C1-C2-C4-N5 -130°; C2-C4-N5-C6 -171°; C9-C10-O11-C12 -48°; C9-C10-S13-N14 -172°; C10-S13-N14-H36 61° | 5.11
- 5: C1-C2-C4-N5 -120°; C2-C4-N5-C6 -171°; C9-C10-O11-C12 178°; C9-C10-S13-N14 -157°; C10-S13-N14-H36 -70° | 6.58

ON1CCC(Cc2ccccc2)CC1:

- 1: H15-O1-N2-C3 122°; C4-C5-C6-C7 63°; C5-C6-C7-C8 -103°; O1 on N2 equatorial; C6 on C5 equatorial | 0.00
- 2: H15-O1-N2-C3 122°; C4-C5-C6-C7 -62°; C5-C6-C7-C8 -90°; O1 on N2 equatorial; C6 on C5 equatorial | 3.73
- 3: H15-O1-N2-C3 -121°; C4-C5-C6-C7 174°; C5-C6-C7-C8 -75°; O1 on N2 axial; C6 on C5 equatorial | 5.43